Geometry of CC(=O)[C@@H]1CO[C@H]2[C@@H]1CCC[C@@H]2/C=N/O, C11H17NO3 (computed, gas phase, Å, at the energy minimum)

32
C11H17NO3
H -2.184 0.696 -0.999
H 2.952 0.822 -0.135
H 0.266 0.513 -2.816
C 1.544 1.492 1.979
H 3.249 -0.781 0.565
C -0.664 0.109 -2.411
H -3.371 -3.143 0.622
C 0.503 -1.069 -0.505
O 1.812 -0.697 -0.924
H 0.654 1.774 -0.697
C -1.249 1.092 -1.406
H -2.278 -2.225 -2.312
C 1.411 0.166 1.259
H 0.755 2.683 3.569
C -1.634 -1.972 -1.471
H -0.736 -0.280 1.084
C -0.358 -1.239 -1.746
O 2.301 2.362 1.607
C 0.096 0.043 0.459
N -1.987 -2.284 -0.289
H -1.490 2.033 -1.901
H 0.948 0.957 3.958
H -0.379 1.464 2.928
C -0.255 1.337 -0.278
H 1.419 -0.623 2.016
H -0.652 2.067 0.431
C 0.660 1.672 3.186
H 0.542 -2.018 0.041
O -3.223 -2.954 -0.307
H -1.346 -0.044 -3.250
C 2.480 -0.102 0.193
H 0.216 -1.850 -2.450

Rotational constants (GHz): 1.007, 0.384, 0.358